# Bond dissociation enthalpies (computed, gas phase, 298.15 K, machine-learned potential, ±0.02 eV)

## NC1=CC2C=CCC1C2

bond  radicals formed           bond dissociation enthalpy (eV)
N-H   [NH]C1=CC2C=CCC1C2 + [H]  3.643
C-H   NC1=CC2C=C[CH]C1C2 + [H]  3.661
C-H   NC1=CC2C=CC[C]1C2 + [H]   4.405
C-H   NC1=CC2[CH]C1CC=C2 + [H]  4.461
C-H   NC1=C[C]2C=CCC1C2 + [H]   4.476
C-N   [NH2] + [C]1=CC2C=CCC1C2  4.613
C-H   NC1=CC2C=[C]CC1C2 + [H]   4.720
C-H   NC1=CC2[C]=CCC1C2 + [H]   4.757
C-H   NC1=[C]C2C=CCC1C2 + [H]   4.983

## CCN1CCCCC1=O

bond  radicals formed          bond dissociation enthalpy (eV)
C-C   [CH3] + [CH2]N1CCCCC1=O  3.608
C-H   CCN1[CH]CCCC1=O + [H]    3.919
C-N   [CH2]C + O=C1CCCC[N]1    4.012
C-H   CCN1CCC[CH]C1=O + [H]    4.059
C-H   C[CH]N1CCCCC1=O + [H]    4.086
C-H   CCN1CC[CH]CC1=O + [H]    4.294
C-H   CCN1C[CH]CCC1=O + [H]    4.311
C-H   [CH2]CN1CCCCC1=O + [H]   4.428